Calculated electron affinities of radicals (gas phase, 298.15 K, ±0.02 eV):

radical: anion | electron affinity (eV)
- [CH2]C(=O)NCC=NCC(C)(C)C: [CH2-]C(=O)NCC=NCC(C)(C)C | 1.648
- CC(=O)NCC([NH])CC(F)(F)F: CC(=O)NCC([NH-])CC(F)(F)F | 1.937
- [CH2]C(=O)NCC(N)CC(F)(F)F: [CH2-]C(=O)NCC(N)CC(F)(F)F | 1.953
- COCC=CC(=O)[CH]C(C)C: COCC=CC(=O)[CH-]C(C)C | 2.073
- [O]Cc1cc([N+](=O)[O-])cc(F)n1: O=[N+]([O-])c1cc(F)nc(C[O-])c1 | 2.784
- CC(=O)[N]CC=NCC(C)(C)C: CC(=O)[N-]CC=NCC(C)(C)C | 3.029
- CC(=O)[N]CC(N)CC(F)(F)F: CC(=O)[N-]CC(N)CC(F)(F)F | 3.121
- C#CC1=N[N]C=N1: C#Cc1nc[n-]n1 | 3.569
- N#C[CH]C(=O)OO[N+](=O)[O-]: N#C[CH-]C(=O)OO[N+](=O)[O-] | 3.583